Reaction enthalpies from bond strengths (computed, isolated molecules, 298.15 K, bond dissociation enthalpies in kcal/mol, from a machine-learned potential, ±0.5 kcal/mol):

C=CC(NC=CCF)[N+](=O)[O-] + methane, C -> C=CC(NC=CCC)[N+](=O)[O-] + hydrogen fluoride, F: ΔH -9.0 kcal/mol
  broken: C-F in C=CC(NC=CCF)[N+](=O)[O-] 96.4, C-H in methane, C 104.7
  formed: C-C in C=CC(NC=CCC)[N+](=O)[O-] 73.8, F-H in hydrogen fluoride, F 136.3